Conformers, calculated (isolated molecules, atoms numbered as in the SMILES, hydrogens last, from a machine-learned potential, ±0.4 kJ/mol):

COC(=O)[C@H]1CC[C@@H](C#N)C1

| conformer | shape | relative energy (kJ/mol) |
| --- | --- | --- |
| 1 | C1-O2-C3-O4 -1°; O2-C3-C5-C6 167° | 0.0 |
| 2 | C1-O2-C3-O4 1°; O2-C3-C5-C6 85° | 0.3 |
| 3 | C1-O2-C3-O4 1°; O2-C3-C5-C6 93° | 0.4 |
| 4 | C1-O2-C3-O4 1°; O2-C3-C5-C6 52° | 2.6 |

COC(=O)[C@H]1CC[C@H](C(C)(C)C)C1

| conformer | shape | relative energy (kJ/mol) |
| --- | --- | --- |
| 1 | C1-O2-C3-O4 1°; O2-C3-C5-C6 81°; C7-C8-C9-C10 63° | 0.0 |
| 2 | C1-O2-C3-O4 2°; O2-C3-C5-C6 75°; C7-C8-C9-C10 62° | 0.4 |
| 3 | C1-O2-C3-O4 -1°; O2-C3-C5-C6 162°; C7-C8-C9-C10 180° | 0.6 |
| 4 | C1-O2-C3-O4 -1°; O2-C3-C5-C6 172°; C7-C8-C9-C10 174° | 0.8 |
| 5 | C1-O2-C3-O4 -1°; O2-C3-C5-C6 149°; C7-C8-C9-C10 -60° | 0.8 |

COC(=O)[C@H]1CC[C@@H](CC(=O)O)C1

| conformer | shape | relative energy (kJ/mol) |
| --- | --- | --- |
| 1 | C1-O2-C3-O4 1°; O2-C3-C5-C6 93°; C7-C8-C9-C10 -176°; C8-C9-C10-O11 9°; C9-C10-O12-H25 -179° | 0.0 |
| 2 | C1-O2-C3-O4 1°; O2-C3-C5-C6 91°; C7-C8-C9-C10 -68°; C8-C9-C10-O11 -8°; C9-C10-O12-H25 179° | 0.1 |
| 3 | C1-O2-C3-O4 -1°; O2-C3-C5-C6 163°; C7-C8-C9-C10 -176°; C8-C9-C10-O11 12°; C9-C10-O12-H25 -178° | 0.6 |
| 4 | C1-O2-C3-O4 -1°; O2-C3-C5-C6 164°; C7-C8-C9-C10 -175°; C8-C9-C10-O11 8°; C9-C10-O12-H25 -179° | 0.7 |
| 5 | C1-O2-C3-O4 -1°; O2-C3-C5-C6 165°; C7-C8-C9-C10 -69°; C8-C9-C10-O11 -13°; C9-C10-O12-H25 178° | 1.4 |